Binding of pairs of molecules, computed (gas phase, best geometry found, against the relaxed molecules far apart, ±0.1 kcal/mol)

pair: energy gained on contact (kcal/mol)
- NCC[C@@H](F)S with fluoromethane, CF: 2.9
- C1=N[C@@H]1C1CC1 with acetaldehyde, CC=O: 4.5
- NCCN=O with toluene, Cc1ccccc1: 4.7